Geometry, calculated (gas phase, Å, at the energy minimum)

COC(=O)[C@@H]1CCC[C@H]([C@@H](CCO)Cc2nnon2)C1, C13H21N3O4

41
COC(=O)[C@@H]1CCC[C@H]([C@@H](CCO)Cc2nnon2)C1 C13H21N3O4
C -3.309 0.220 -4.276
O -2.010 0.206 -3.675
C -2.008 -0.093 -2.363
O -3.013 -0.320 -1.738
C -0.604 -0.136 -1.815
C 0.104 -1.406 -2.296
C 1.516 -1.456 -1.729
C 1.509 -1.369 -0.208
C 0.790 -0.118 0.303
C 0.759 -0.080 1.839
C 2.160 -0.160 2.467
C 3.179 0.836 1.954
O 2.694 2.154 2.186
C -0.014 1.137 2.389
C -1.477 0.909 2.528
N -2.023 -0.214 3.128
N -3.270 -0.086 3.111
O -3.572 1.122 2.502
N -2.409 1.728 2.145
C -0.618 -0.054 -0.294
H -3.790 -0.748 -4.161
H -3.143 0.445 -5.324
H -3.931 0.982 -3.813
H -0.068 0.724 -2.228
H 0.121 -1.433 -3.385
H -0.461 -2.277 -1.952
H 2.016 -2.371 -2.049
H 2.093 -0.620 -2.136
H 2.536 -1.398 0.157
H 1.004 -2.251 0.203
H 1.340 0.765 -0.047
H 0.226 -0.976 2.175
H 2.572 -1.157 2.310
H 2.065 -0.034 3.548
H 3.362 0.683 0.887
H 4.125 0.679 2.481
H 3.373 2.778 1.926
H 0.369 1.381 3.381
H 0.147 2.021 1.776
H -1.222 -0.878 0.097
H -1.121 0.867 -0.002

Rotational constants (GHz): 0.370, 0.248, 0.169

COC(=O)[C@@H]1CCC[C@@H]([C@@H](O)[C@@H]2CCCCc3cn[nH]c32)C1, C17H26N2O3

48
COC(=O)[C@@H]1CCC[C@@H]([C@@H](O)[C@@H]2CCCCc3cn[nH]c32)C1 C17H26N2O3
C 0.205 4.605 2.498
O 0.693 3.325 2.926
C 0.090 2.277 2.358
O -0.822 2.396 1.571
C 0.697 0.973 2.818
C 2.213 0.959 2.513
C 2.698 -0.481 2.397
C 2.058 -1.176 1.184
C 0.672 -0.600 0.866
C -0.148 -1.556 -0.000
O -0.532 -2.719 0.726
C -1.361 -0.868 -0.657
C -2.297 -1.861 -1.356
C -1.689 -2.717 -2.468
C -1.358 -1.995 -3.773
C -0.150 -1.064 -3.706
C -0.363 0.149 -2.857
C -0.076 1.492 -3.174
N -0.393 2.324 -2.186
N -0.898 1.521 -1.236
C -0.896 0.211 -1.582
C -0.016 -0.223 2.178
H 0.325 4.711 1.424
H -0.845 4.711 2.755
H 0.807 5.334 3.028
H 0.567 0.943 3.903
H 2.748 1.504 3.288
H 2.406 1.480 1.572
H 3.785 -0.508 2.318
H 2.442 -1.014 3.315
H 1.962 -2.247 1.374
H 2.697 -1.060 0.307
H 0.804 0.314 0.282
H 0.501 -1.932 -0.794
H -1.132 -2.448 1.425
H -1.943 -0.388 0.139
H -2.697 -2.533 -0.597
H -3.142 -1.298 -1.761
H -0.798 -3.230 -2.096
H -2.411 -3.505 -2.694
H -1.165 -2.750 -4.539
H -2.231 -1.425 -4.104
H 0.712 -1.636 -3.345
H 0.107 -0.735 -4.714
H 0.345 1.882 -4.087
H -1.136 1.907 -0.334
H 0.032 -1.072 2.863
H -1.067 0.026 2.034

Rotational constants (GHz): 0.437, 0.205, 0.166